Spider of single atoms of S, S39, computed

Start (Å):
S 2.11 -0.06 -0.05
S 1.16 1.41 0.04
S -0.41 1.88 -0.00
S -1.67 0.76 -0.02
S -1.67 -0.74 0.01
S -0.44 -1.72 -0.05
S 1.30 -1.48 -0.03
S 3.34 1.43 0.82
S 4.70 1.89 1.46
S 5.89 2.39 -0.01
S 7.02 3.00 -1.09
S 1.40 3.38 0.89
S 1.97 4.90 1.45
S 2.35 5.89 0.26
S 3.02 7.02 -1.24
S -1.43 3.37 0.78
S -2.10 4.82 1.53
S -2.56 5.81 0.08
S -2.97 6.96 -1.26
S -3.39 1.30 0.81
S -4.81 1.95 1.39
S -5.93 2.60 0.02
S -6.96 2.87 -1.20
S -3.42 -1.41 0.96
S -4.81 -2.01 1.59
S -5.87 -2.54 0.10
S -6.97 -2.99 -1.16
S -1.42 -3.38 0.87
S -1.95 -4.86 1.43
S -2.45 -5.97 0.14
S -2.94 -6.99 -1.21
S 1.43 -3.33 0.77
S 2.03 -4.80 1.51
S 2.46 -5.90 0.05
S 2.92 -6.99 -1.32
S 3.36 -1.43 0.97
S 4.88 -2.11 1.46
S 5.94 -2.45 0.11
S 7.19 -2.81 -1.20

Relaxed: 2 S8, S7 and 4 S4
Energy released: 93.0 eV, ±2%

Heated to 2200 K, 1.5 ps at each temperature: S8, S7, 2 S4 and 8 S2